**Calculated conformers (gas phase, atoms numbered as in the SMILES, hydrogens last, ±0.004 eV)**

**C=Cc1nnn(C[C@@H](C#N)C(N)=O)n1**

conformer,shape,relative energy (eV)
1,C1-C2-C3-N4 -1°; N5-N6-C7-C8 -124°; N6-C7-C8-C9 62°; C7-C8-C11-N12 -137°; C8-C11-N12-H21 5°,0.000
2,C1-C2-C3-N4 180°; N5-N6-C7-C8 -123°; N6-C7-C8-C9 63°; C7-C8-C11-N12 -137°; C8-C11-N12-H21 5°,0.016
3,C1-C2-C3-N4 1°; N5-N6-C7-C8 -24°; N6-C7-C8-C9 -57°; C7-C8-C11-N12 -141°; C8-C11-N12-H21 21°,0.020
4,C1-C2-C3-N4 -1°; N5-N6-C7-C8 61°; N6-C7-C8-C9 61°; C7-C8-C11-N12 -140°; C8-C11-N12-H21 6°,0.025
5,C1-C2-C3-N4 0°; N5-N6-C7-C8 -29°; N6-C7-C8-C9 175°; C7-C8-C11-N12 120°; C8-C11-N12-H21 -172°,0.086

**COC(=O)[C@@H](O)[C@H](O)Cc1ccc(F)cc1**

conformer,shape,relative energy (eV)
1,C1-O2-C3-O4 -3°; O2-C3-C5-O6 -177°; C3-C5-O6-H21 -9°; C3-C5-C7-O8 69°; C5-C7-O8-H23 -54°; hydrogen bond O6-H···O4 2.05 Å,0.000
2,C1-O2-C3-O4 -2°; O2-C3-C5-O6 -179°; C3-C5-O6-H21 -7°; C3-C5-C7-O8 -59°; C5-C7-O8-H23 -51°; hydrogen bond O6-H···O4 2.02 Å,0.018
3,C1-O2-C3-O4 -6°; O2-C3-C5-O6 147°; C3-C5-O6-H21 28°; C3-C5-C7-O8 -173°; C5-C7-O8-H23 45°; hydrogen bond O6-H···O4 2.16 Å; hydrogen bond O8-H···O6 2.16 Å,0.043
4,C1-O2-C3-O4 0°; O2-C3-C5-O6 116°; C3-C5-O6-H21 79°; C3-C5-C7-O8 -68°; C5-C7-O8-H23 54°; hydrogen bond O6-H···O8 2.24 Å; hydrogen bond O8-H···O4 2.03 Å,0.047

**C[C@@H](C#N)CCN**

conformer,shape,relative energy (eV)
1,C1-C2-C5-C6 174°; C2-C5-C6-N7 -63°; C5-C6-N7-H16 -75°,0.000
2,C1-C2-C5-C6 61°; C2-C5-C6-N7 56°; C5-C6-N7-H16 -176°,0.030
3,C1-C2-C5-C6 176°; C2-C5-C6-N7 -178°; C5-C6-N7-H16 -68°,0.045
4,C1-C2-C5-C6 180°; C2-C5-C6-N7 -61°; C5-C6-N7-H16 68°,0.060
5,C1-C2-C5-C6 175°; C2-C5-C6-N7 180°; C5-C6-N7-H16 56°,0.061

**CC(=O)N[C@@]12CCC[C@@H]1NC[C@H]1CCCC[C@@H]12**

conformer,shape,relative energy (eV)
1,C1-C2-N4-C5 -175°; C2-N4-C5-C6 -174°; N4 on C5 equatorial; C6 on C5 axial; C8 on C9 equatorial; C13 on C12 equatorial; C16 on C17 equatorial; C11 on C12 equatorial; C5 on C17 equatorial,0.000
2,C1-C2-N4-C5 -179°; C2-N4-C5-C6 -172°; N4 on C5 equatorial; C6 on C5 axial; C8 on C9 equatorial; C13 on C12 equatorial; C16 on C17 equatorial; C11 on C12 equatorial; C5 on C17 equatorial,0.062
3,C1-C2-N4-C5 -176°; C2-N4-C5-C6 40°; N4 on C5 equatorial; C6 on C5 axial; C8 on C9 equatorial; C13 on C12 equatorial; C16 on C17 equatorial; C11 on C12 equatorial; C5 on C17 equatorial,0.084
4,C1-C2-N4-C5 -179°; C2-N4-C5-C6 41°; N4 on C5 equatorial; C6 on C5 axial; C8 on C9 equatorial; C13 on C12 equatorial; C16 on C17 equatorial; C11 on C12 equatorial; C5 on C17 equatorial,0.113
5,C1-C2-N4-C5 177°; C2-N4-C5-C6 -22°; N4 on C5 equatorial; C6 on C5 axial; C8 on C9 equatorial; C13 on C12 equatorial; C16 on C17 equatorial; C11 on C12 equatorial; C5 on C17 equatorial,0.133